## Tautomeric equilibria (computed, gas phase, 298.15 K, from a machine-learned potential, ±2 kJ/mol)

{"tautomer_a": "C=C(O)C1CC(C2CC2)CO1", "tautomer_b": "CC(=O)C1CC(C2CC2)CO1", "delta_h_a_to_b_kj_per_mol": -43.8, "delta_g_a_to_b_kj_per_mol": -47.3}
{"tautomer_a": "CC(O)=C1CC(C2CC2)CO1", "tautomer_b": "CC(=O)C1CC(C2CC2)CO1", "delta_h_a_to_b_kj_per_mol": -27.4, "delta_g_a_to_b_kj_per_mol": -28.7}